**Conformers (calculated, isolated molecules, atoms numbered as in the SMILES, hydrogens last, machine-learned potential, ±0.004 eV)**

OC[C@@H](COC(F)(F)F)Oc1ccccc1

conformer: shape | relative energy (eV)
- 1: H17-O1-C2-C3 -60°; O1-C2-C3-C4 -61°; C2-C3-C4-O5 -75°; C3-C4-O5-C6 177°; C4-O5-C6-F7 -60° | 0.000
- 2: H17-O1-C2-C3 56°; O1-C2-C3-C4 178°; C2-C3-C4-O5 -66°; C3-C4-O5-C6 -104°; C4-O5-C6-F7 176° | 0.015
- 3: H17-O1-C2-C3 -59°; O1-C2-C3-C4 -57°; C2-C3-C4-O5 -169°; C3-C4-O5-C6 -173°; C4-O5-C6-F7 -58° | 0.038
- 4: H17-O1-C2-C3 59°; O1-C2-C3-C4 175°; C2-C3-C4-O5 55°; C3-C4-O5-C6 167°; C4-O5-C6-F7 -62° | 0.042
- 5: H17-O1-C2-C3 54°; O1-C2-C3-C4 -179°; C2-C3-C4-O5 -171°; C3-C4-O5-C6 -170°; C4-O5-C6-F7 62° | 0.056

CSC1=CCC1

conformer: shape; relative energy (eV)
- 1: C1-S2-C3-C4 0°; 0.000
- 2: C1-S2-C3-C4 180°; 0.084

14
CSC1=CCC1 conformer 1, 0.000 eV
C 2.16 0.70 -1.17
S 1.78 -0.76 -0.18
C 0.13 -0.40 0.19
C -0.74 0.59 -0.09
C -1.87 -0.05 0.69
C -0.86 -1.20 1.01
H 3.20 0.61 -1.47
H 2.02 1.60 -0.57
H 1.52 0.73 -2.05
H -0.66 1.51 -0.66
H -2.21 0.51 1.56
H -2.73 -0.35 0.10
H -0.61 -1.31 2.06
H -1.13 -2.17 0.59

14
CSC1=CCC1 conformer 2, 0.084 eV
C 1.42 1.81 -0.84
S 0.65 1.74 0.79
C -0.17 0.21 0.66
C -0.95 -0.50 1.50
C -1.16 -1.62 0.50
C -0.26 -0.80 -0.47
H 0.68 1.82 -1.63
H 1.99 2.74 -0.87
H 2.11 0.98 -0.98
H -1.30 -0.33 2.50
H -0.75 -2.59 0.79
H -2.18 -1.76 0.15
H 0.68 -1.28 -0.73
H -0.75 -0.45 -1.37

C[C@@H]1[C@@H]2C[C@@H]3NCS[C@H]3[C@@H]2C[C@@H]1C

- 1: differs in other angles; 0.000
- 2: differs in other angles; 0.053
- 3: differs in other angles; 0.136

C[C@@H]1[C@H]2C[C@@H]3NCS[C@@H]3[C@@H]2C[C@@H]1C

- 1: differs in other angles; 0.000
- 2: differs in other angles; 0.036
- 3: differs in other angles; 0.179

C[C@@H]1[C@H]2C[C@H]3NCS[C@@H]3[C@H]2C[C@@H]1C

- 1: differs in other angles; 0.000
- 2: differs in other angles; 0.122

CC(C)(C)[C@@H]1CC[C@]1(C)F

- 1: C1-C2-C5-C6 51°; 0.000
- 2: C1-C2-C5-C6 -75°; 0.038